**Enthalpies of homolysis of CC(=O)CC=CCS(C)(=O)=O (calculated, gas phase, 298.15 K, from a machine-learned potential, ±0.5 kcal/mol)**

bond: radicals formed; enthalpy of homolysis (kcal/mol)
C-S: [CH2]C=CCC(C)=O + C[S](=O)=O; 59.8
C-C: acetyl radical (C[C]=O) + [CH2]C=CCS(C)(=O)=O; 69.6
C-S: CC(=O)CC=CC[S](=O)=O + methyl radical ([CH3]); 73.4
C-H: CC(=O)[CH]C=CCS(C)(=O)=O + hydrogen atom ([H]); 81.7
C-C: methyl radical ([CH3]) + CS(=O)(=O)CC=CC[C]=O; 85.6
C-H: CC(=O)CC=C[CH]S(C)(=O)=O + hydrogen atom ([H]); 88.7
C-H: [CH2]C(=O)CC=CCS(C)(=O)=O + hydrogen atom ([H]); 96.4
C-C: [CH2]C(C)=O + [CH]=CCS(C)(=O)=O; 97.0
C-H: [CH2]S(=O)(=O)CC=CCC(C)=O + hydrogen atom ([H]); 104.1
C-C: [CH]=CCC(C)=O + [CH2]S(C)(=O)=O; 106.3
C-H: CC(=O)CC=[C]CS(C)(=O)=O + hydrogen atom ([H]); 108.5
C-H: CC(=O)C[C]=CCS(C)(=O)=O + hydrogen atom ([H]); 109.0